Bond dissociation enthalpies of CC=C=CC1CCC1 (computed, isolated molecules, 298.15 K, ±0.5 kcal/mol)

bond: radicals formed | bond dissociation enthalpy (kcal/mol)
C-H: CC=C=CC1[CH]CC1 + hydrogen atom, [H] | 100.6
C-H: CC=C=CC1C[CH]C1 + hydrogen atom, [H] | 100.1
C-H: [CH2]C=C=CC1CCC1 + hydrogen atom, [H] | 88.9
C-H: CC=C=[C]C1CCC1 + hydrogen atom, [H] | 87.5
C-H: CC=C=C[C]1CCC1 + hydrogen atom, [H] | 86.5
C-H: C[C]=C=CC1CCC1 + hydrogen atom, [H] | 86.5
C-C: [CH]=C=CC + [CH]1CCC1 | 80.2
C-C: methyl radical, [CH3] + [CH]=C=CC1CCC1 | 78.9